# Geometry (computed, isolated molecules, Å, at the energy minimum)

## CCO[C@@H]1NC[C@@H]2SCC[C@@]23S[C@H](C(N)=O)[C@@H]13, C11H18N2O2S2

Rotational constants (GHz): 0.404, 0.386, 0.238

35
CCO[C@@H]1NC[C@@H]2SCC[C@@]23S[C@H](C(N)=O)[C@@H]13 C11H18N2O2S2
H -1.3316 3.0227 -0.9008
H 0.3252 -3.7526 -1.7802
C 0.1547 1.1840 0.3618
H -0.4264 0.6746 -2.1878
H -1.0914 -2.6218 -0.1362
C 1.7682 -0.6216 1.3483
C 0.5582 -1.2646 -0.4681
C 0.4125 -0.2787 0.7040
H -3.5973 1.9682 -0.7126
C 0.6404 0.7497 -1.9733
C -3.2076 2.5987 0.0846
H -1.4141 -1.2918 -1.2594
H 1.2769 -2.5302 3.0048
H 0.5008 1.8124 1.1916
O 1.9687 0.5233 3.4061
C -0.6656 -2.0202 -0.9388
S 0.9090 -1.8018 -3.0789
H 1.7880 1.8576 -0.6645
H 1.1164 1.1847 -2.8510
C -1.6996 2.6231 0.0450
H -3.5596 2.2073 1.0370
H 1.4027 -1.6636 4.5128
N 0.8150 1.6481 -0.8409
S 1.7962 -2.2513 0.5004
H -0.3853 -0.6270 1.3621
C 1.7685 -0.5452 2.8563
H -3.6031 3.6048 -0.0470
H -1.0374 -3.1775 -2.7551
H 2.5737 0.0143 0.9830
C -0.2142 -2.8678 -2.1168
C 1.2135 -0.6412 -1.7055
H -1.2945 3.2455 0.8503
H 2.2916 -0.5580 -1.5617
O -1.2424 1.2870 0.2165
N 1.4899 -1.6915 3.5140

## CCO[C@@H]1NC[C@@H]2SCC[C@]23S[C@@H](C(N)=O)[C@@H]13, C11H18N2O2S2

Rotational constants (GHz): 0.530, 0.326, 0.233

35
CCO[C@@H]1NC[C@@H]2SCC[C@]23S[C@@H](C(N)=O)[C@@H]13 C11H18N2O2S2
H -1.2004 -1.6359 1.6431
S 1.2225 -2.0582 -1.3486
S -0.2350 -3.7159 1.2882
N 0.1196 0.3965 2.0518
H 0.4813 -1.3391 -3.9890
C -1.3711 -3.5361 -0.1756
C 0.9008 -0.2400 -1.6895
C -0.1768 -1.9075 1.3654
H -2.3620 -3.8855 0.1005
H 1.2104 4.5890 -0.1451
C 0.5349 -0.1233 -0.2162
O -1.1516 0.7773 -2.3535
C 0.6469 -0.9770 2.2488
C -1.3966 -2.0498 -0.6331
H -1.0804 1.1895 0.4911
H -0.7162 3.4383 0.9510
C 0.3179 3.2042 1.2307
C -0.0760 -1.5071 -0.0920
H -0.8870 -0.4320 -4.5126
O 0.7605 2.0839 0.4844
H -2.2387 -1.5210 -0.1854
H -0.7506 0.4811 2.5555
C -0.0316 0.9410 0.6809
C 1.2328 4.3626 0.9189
N -0.1148 -0.5392 -3.8791
H -0.9763 -4.1725 -0.9633
H 0.3403 2.9657 2.2971
H 0.9223 5.2487 1.4709
H 1.7965 0.2916 -2.0030
H 2.2557 4.1197 1.1996
C -0.2348 0.0362 -2.6535
H 1.5205 -0.2519 0.2381
H 1.7129 -1.0194 2.0350
H 0.5187 -1.2160 3.3024
H -1.4945 -1.9979 -1.7138